Effects of one substituent (calculated, isolated molecules, 298.15 K, ±0.02 eV):

Bond dissociation enthalpy

substituent,molecule,product,bond dissociation enthalpy (eV)
ethyl,CCC(NC(=O)c1ccccc1)C(C)C,CCC(NC(=O)c1c[c]ccc1)C(C)C + [H],4.866
carboxy,CC(C)C(NC(=O)c1ccccc1)C(=O)O,CC(C)C(NC(=O)c1c[c]ccc1)C(=O)O + [H],4.877
isopropyl,CC(C)C(NC(=O)c1ccccc1)C(C)C,CC(C)C(NC(=O)c1c[c]ccc1)C(C)C + [H],4.886
dimethylamino,CC(C)C(NC(=O)c1ccccc1)N(C)C,CC(C)C(NC(=O)c1c[c]ccc1)N(C)C + [H],4.888
vinyl,C=CC(NC(=O)c1ccccc1)C(C)C,C=CC(NC(=O)c1c[c]ccc1)C(C)C + [H],4.889
H,CC(C)CNC(=O)c1ccccc1,CC(C)CNC(=O)c1c[c]ccc1 + [H],4.889
tert-butyl,CC(C)C(NC(=O)c1ccccc1)C(C)(C)C,CC(C)C(NC(=O)c1c[c]ccc1)C(C)(C)C + [H],4.889
cyclopropyl,CC(C)C(NC(=O)c1ccccc1)C1CC1,CC(C)C(NC(=O)c1c[c]ccc1)C1CC1 + [H],4.889
acetyl,CC(=O)C(NC(=O)c1ccccc1)C(C)C,CC(=O)C(NC(=O)c1c[c]ccc1)C(C)C + [H],4.889
methyl,CC(C)C(C)NC(=O)c1ccccc1,CC(C)C(C)NC(=O)c1c[c]ccc1 + [H],4.890
acetamido,CC(=O)NC(NC(=O)c1ccccc1)C(C)C,CC(=O)NC(NC(=O)c1c[c]ccc1)C(C)C + [H],4.890
methoxy,COC(NC(=O)c1ccccc1)C(C)C,COC(NC(=O)c1c[c]ccc1)C(C)C + [H],4.890
ethynyl,C#CC(NC(=O)c1ccccc1)C(C)C,C#CC(NC(=O)c1c[c]ccc1)C(C)C + [H],4.890
amino,CC(C)C(N)NC(=O)c1ccccc1,CC(C)C(N)NC(=O)c1c[c]ccc1 + [H],4.891
methoxycarbonyl,COC(=O)C(NC(=O)c1ccccc1)C(C)C,COC(=O)C(NC(=O)c1c[c]ccc1)C(C)C + [H],4.894
hydroxy,CC(C)C(O)NC(=O)c1ccccc1,CC(C)C(O)NC(=O)c1c[c]ccc1 + [H],4.894
methylthio,CSC(NC(=O)c1ccccc1)C(C)C,CSC(NC(=O)c1c[c]ccc1)C(C)C + [H],4.895
mercapto,CC(C)C(S)NC(=O)c1ccccc1,CC(C)C(S)NC(=O)c1c[c]ccc1 + [H],4.895
formyl,CC(C)C(C=O)NC(=O)c1ccccc1,CC(C)C(C=O)NC(=O)c1c[c]ccc1 + [H],4.896
acetoxy,CC(=O)OC(NC(=O)c1ccccc1)C(C)C,CC(=O)OC(NC(=O)c1c[c]ccc1)C(C)C + [H],4.896
trifluoromethyl,CC(C)C(NC(=O)c1ccccc1)C(F)(F)F,CC(C)C(NC(=O)c1c[c]ccc1)C(F)(F)F + [H],4.896
chloro,CC(C)C(Cl)NC(=O)c1ccccc1,CC(C)C(Cl)NC(=O)c1c[c]ccc1 + [H],4.897
fluoro,CC(C)C(F)NC(=O)c1ccccc1,CC(C)C(F)NC(=O)c1c[c]ccc1 + [H],4.897
methylsulfonyl,CC(C)C(NC(=O)c1ccccc1)S(C)(=O)=O,CC(C)C(NC(=O)c1c[c]ccc1)S(C)(=O)=O + [H],4.898
carbamoyl,CC(C)C(NC(=O)c1ccccc1)C(N)=O,CC(C)C(NC(=O)c1c[c]ccc1)C(N)=O + [H],4.899
cyano,CC(C)C(C#N)NC(=O)c1ccccc1,CC(C)C(C#N)NC(=O)c1c[c]ccc1 + [H],4.903
bromo,CC(C)C(Br)NC(=O)c1ccccc1,CC(C)C(Br)NC(=O)c1c[c]ccc1 + [H],4.905
nitro,CC(C)C(NC(=O)c1ccccc1)[N+](=O)[O-],CC(C)C(NC(=O)c1c[c]ccc1)[N+](=O)[O-] + [H],4.915
aminomethyl,CC(C)C(CN)NC(=O)c1ccccc1,CC(C)C(CN)NC(=O)c1c[c]ccc1 + [H],4.929
hydroxymethyl,CC(C)C(CO)NC(=O)c1ccccc1,CC(C)C(CO)NC(=O)c1c[c]ccc1 + [H],4.935

substituent,molecule,product,bond dissociation enthalpy (eV)
trimethylsilyl,C[Si](C)(C)C1COC(=O)C1,C[Si](C)(C)C1[CH]C(=O)OC1 + [H],3.989
silyl,O=C1CC([SiH3])CO1,O=C1[CH]C([SiH3])CO1 + [H],4.052
methylthio,CSC1COC(=O)C1,CSC1[CH]C(=O)OC1 + [H],4.082
bromo,O=C1CC(Br)CO1,O=C1[CH]C(Br)CO1 + [H],4.088
dimethylphosphino,CP(C)C1COC(=O)C1,CP(C)C1[CH]C(=O)OC1 + [H],4.088
tert-butyl,CC(C)(C)C1COC(=O)C1,CC(C)(C)C1[CH]C(=O)OC1 + [H],4.103
mercapto,O=C1CC(S)CO1,O=C1[CH]C(S)CO1 + [H],4.108
acetyl,CC(=O)C1COC(=O)C1,CC(=O)C1[CH]C(=O)OC1 + [H],4.133
H,O=C1CCCO1,O=C1[CH]CCO1 + [H],4.135
4-methoxyphenyl,COc1ccc(C2COC(=O)C2)cc1,COc1ccc(C2[CH]C(=O)OC2)cc1 + [H],4.139
4-fluorophenyl,O=C1CC(c2ccc(F)cc2)CO1,O=C1[CH]C(c2ccc(F)cc2)CO1 + [H],4.143
4-chlorophenyl,O=C1CC(c2ccc(Cl)cc2)CO1,O=C1[CH]C(c2ccc(Cl)cc2)CO1 + [H],4.145
4-cyanophenyl,N#Cc1ccc(C2COC(=O)C2)cc1,N#Cc1ccc(C2[CH]C(=O)OC2)cc1 + [H],4.149
4-(trifluoromethyl)phenyl,O=C1CC(c2ccc(C(F)(F)F)cc2)CO1,O=C1[CH]C(c2ccc(C(F)(F)F)cc2)CO1 + [H],4.150
4-methylphenyl,Cc1ccc(C2COC(=O)C2)cc1,Cc1ccc(C2[CH]C(=O)OC2)cc1 + [H],4.151
4-pyridyl,O=C1CC(c2ccncc2)CO1,O=C1[CH]C(c2ccncc2)CO1 + [H],4.151
4-nitrophenyl,O=C1CC(c2ccc([N+](=O)[O-])cc2)CO1,O=C1[CH]C(c2ccc([N+](=O)[O-])cc2)CO1 + [H],4.151
2-oxopropyl,CC(=O)CC1COC(=O)C1,CC(=O)CC1[CH]C(=O)OC1 + [H],4.152
2-hydroxyethyl,O=C1CC(CCO)CO1,O=C1[CH]C(CCO)CO1 + [H],4.155
cyclopropyl,O=C1CC(C2CC2)CO1,O=C1[CH]C(C2CC2)CO1 + [H],4.156
allyl,C=CCC1COC(=O)C1,C=CCC1[CH]C(=O)OC1 + [H],4.156
benzyl,O=C1CC(Cc2ccccc2)CO1,O=C1[CH]C(Cc2ccccc2)CO1 + [H],4.160
isopropyl,CC(C)C1COC(=O)C1,CC(C)C1[CH]C(=O)OC1 + [H],4.163
carboxymethyl,O=C(O)CC1COC(=O)C1,O=C(O)CC1[CH]C(=O)OC1 + [H],4.164
amino,NC1COC(=O)C1,NC1[CH]C(=O)OC1 + [H],4.165
chloro,O=C1CC(Cl)CO1,O=C1[CH]C(Cl)CO1 + [H],4.169
propargyl,C#CCC1COC(=O)C1,C#CCC1[CH]C(=O)OC1 + [H],4.172
carbamoyl,NC(=O)C1COC(=O)C1,NC(=O)C1[CH]C(=O)OC1 + [H],4.175
carboxy,O=C1CC(C(=O)O)CO1,O=C1[CH]C(C(=O)O)CO1 + [H],4.179
difluoromethyl,O=C1CC(C(F)F)CO1,O=C1[CH]C(C(F)F)CO1 + [H],4.182
2-furyl,O=C1CC(c2ccco2)CO1,O=C1[CH]C(c2ccco2)CO1 + [H],4.190
cyanomethyl,N#CCC1COC(=O)C1,N#CCC1[CH]C(=O)OC1 + [H],4.200
propynyl,CC#CC1COC(=O)C1,CC#CC1[CH]C(=O)OC1 + [H],4.203
hydroxy,O=C1CC(O)CO1,O=C1[CH]C(O)CO1 + [H],4.224
methoxy,COC1COC(=O)C1,COC1[CH]C(=O)OC1 + [H],4.226
cyano,N#CC1COC(=O)C1,N#CC1[CH]C(=O)OC1 + [H],4.234
acetoxy,CC(=O)OC1COC(=O)C1,CC(=O)OC1[CH]C(=O)OC1 + [H],4.245
phenoxy,O=C1CC(Oc2ccccc2)CO1,O=C1[CH]C(Oc2ccccc2)CO1 + [H],4.247
trifluoromethoxy,O=C1CC(OC(F)(F)F)CO1,O=C1[CH]C(OC(F)(F)F)CO1 + [H],4.250
fluoro,O=C1CC(F)CO1,O=C1[CH]C(F)CO1 + [H],4.264

Deprotonation enthalpy

substituent,molecule,product,deprotonation enthalpy (eV)
nitro,NC(Br)C(=O)NC[N+](=O)[O-],N[C-](Br)C(=O)NC[N+](=O)[O-],15.385
cyano,N#CCNC(=O)C(N)Br,N#CCNC(=O)[C-](N)Br,15.395
hydroxymethyl,NC(Br)C(=O)NCCO,N[C-](Br)C(=O)NCCO,15.604
fluoro,NC(Br)C(=O)NCF,N[C-](Br)C(=O)NCF,15.623
acetamido,CC(=O)NCNC(=O)C(N)Br,CC(=O)NCNC(=O)[C-](N)Br,15.635
trifluoromethyl,NC(Br)C(=O)NCC(F)(F)F,N[C-](Br)C(=O)NCC(F)(F)F,15.639
acetoxy,CC(=O)OCNC(=O)C(N)Br,CC(=O)OCNC(=O)[C-](N)Br,15.720
formyl,NC(Br)C(=O)NCC=O,N[C-](Br)C(=O)NCC=O,15.729
methylthio,CSCNC(=O)C(N)Br,CSCNC(=O)[C-](N)Br,15.770
methoxycarbonyl,COC(=O)CNC(=O)C(N)Br,COC(=O)CNC(=O)[C-](N)Br,15.933
tert-butyl,CC(C)(C)CNC(=O)C(N)Br,CC(C)(C)CNC(=O)[C-](N)Br,15.984